Calculated proton affinities (gas phase, 298.15 K, ±3 kJ/mol):

C=CC(CC(C=C)S(C)(=O)=O)C(F)(F)F:

| ion formed | atom | proton affinity (kJ/mol) |
| --- | --- | --- |
| C=CC(CC(C=C)S(C)(=O)=[OH+])C(F)(F)F | O | 819.8 |

C=CC(CC(C=C)S(C)(=O)=O)c1ccc(N)cc1:

| ion formed | atom | proton affinity (kJ/mol) |
| --- | --- | --- |
| C=CC(CC(C=C)S(C)(=O)=O)c1ccc([NH3+])cc1 | N | 894.0 |
| C=CC(CC(C=C)S(C)(=O)=[OH+])c1ccc(N)cc1 | O | 842.9 |

C=CC(CC(C=C)S(C)(=O)=O)c1ccccc1:

| ion formed | atom | proton affinity (kJ/mol) |
| --- | --- | --- |
| C=CC(CC(C=C)S(C)(=O)=[OH+])c1ccccc1 | O | 861.6 |

C=CC(CC(C=C)S(C)=O)C(=O)OC:

| ion formed | atom | proton affinity (kJ/mol) |
| --- | --- | --- |
| C=CC(CC(C=C)S(C)=[OH+])C(=O)OC | O | 936.3 |

C=CC(CC(C=C)S(C)=O)OC(F)(F)F:

| ion formed | atom | proton affinity (kJ/mol) |
| --- | --- | --- |
| C=CC(CC(C=C)S(C)=[OH+])OC(F)(F)F | O | 901.3 |

C=CC(CC(C=C)[Si](C)(C)C)Oc1ccccc1:

| ion formed | atom | proton affinity (kJ/mol) |
| --- | --- | --- |
| C=CC(CC(C=C)[Si](C)(C)C)[OH+]c1ccccc1 | O | 860.4 |